# Bonds broken and formed (calculated, isolated molecules, 298.15 K, bond dissociation enthalpies in kJ/mol, ±2 kJ/mol)

CC(=O)NC(C)CC1CC1 + OO (hydrogen peroxide) → CC(=O)NO + CC(O)CC1CC1; broken N-C in CC(=O)NC(C)CC1CC1 402.2, O-O in OO (hydrogen peroxide) 209.5; formed N-O in CC(=O)NO 294.1, C-O in CC(O)CC1CC1 403.3; ΔH 611.7 - 697.4 = -85.7 kJ/mol

C#CNC(C)C(=O)O + C (methane) → CC (ethane) + C#CNCC(=O)O; broken C-C in C#CNC(C)C(=O)O 301.9, C-H in C (methane) 438.0; formed C-C in CC (ethane) 376.5, C-H in C#CNCC(=O)O 339.2; ΔH 739.9 - 715.7 = 24.2 kJ/mol

O=CCC(=O)CC1CC1 + Cl (hydrogen chloride) → O=CCC(=O)CC1(Cl)CC1 + [H][H] (hydrogen); broken C-H in O=CCC(=O)CC1CC1 444.7, Cl-H in Cl (hydrogen chloride) 431.1; formed C-Cl in O=CCC(=O)CC1(Cl)CC1 378.4, H-H in [H][H] (hydrogen) 435.4; ΔH 875.8 - 813.8 = 62.0 kJ/mol